Electron affinities of radicals, computed (isolated molecules, 298.15 K, from a machine-learned potential, ±3 kJ/mol)

| radical | anion | electron affinity (kJ/mol) |
| --- | --- | --- |
| BrC1=Nc2ccc(-c3ccccc3)cc2[N]1 | Brc1nc2ccc(-c3ccccc3)cc2[n-]1 | 339.6 |
| BrC1=Nc2ccc(Cc3ccccc3)cc2[N]1 | Brc1nc2ccc(Cc3ccccc3)cc2[n-]1 | 336.4 |